# Calculated proton affinities of N#Cc1coc(C#N)n1 (gas phase, 298.15 K, ±0.5 kcal/mol)

ion formed	atom	proton affinity (kcal/mol)
N#Cc1coc(C#N)[nH+]1	N	181.6
N#Cc1nc(C#[NH+])co1	N	177.9
N#Cc1coc(C#[NH+])n1	N	171.2